Electron affinities of radicals, computed (isolated molecules, 298.15 K, from a machine-learned potential, ±0.5 kcal/mol)

radical	anion	electron affinity (kcal/mol)
[O]c1ccc(C2CC2)o1	[O-]c1ccc(C2CC2)o1	36.5
CC(=O)O[C](CN)C(N)=O	CC(=O)O[C-](CN)C(N)=O	40.3
Cc1coc(C[O])n1	Cc1coc(C[O-])n1	51.0
Cc1cc(Br)cc(C[O])n1	Cc1cc(Br)cc(C[O-])n1	54.6
[CH2]C(=O)OC(CN)C(N)=O	[CH2-]C(=O)OC(CN)C(N)=O	57.1
NCc1ncccc1C[O]	NCc1ncccc1C[O-]	58.9
CS(=O)(=O)C1O[C]1C#N	CS(=O)(=O)C1O[C-]1C#N	64.3
N#C[C](C#N)NC(=O)c1ccccc1	N#C[C-](C#N)NC(=O)c1ccccc1	66.9
CS(=O)(=O)[C]1OC1C#N	CS(=O)(=O)[C-]1OC1C#N	68.7
[CH2]S(=O)(=O)C1OC1C#N	[CH2-]S(=O)(=O)C1OC1C#N	69.4
CC(=O)OC(CN)C([NH])=O	CC(=O)OC(CN)C([NH-])=O	77.0
N#CC(C#N)[N]C(=O)c1ccccc1	N#CC(C#N)[N-]C(=O)c1ccccc1	97.6